Bond lengths and angles of CO/C(CC(C)(C)C)=N\Cc1ccco1 (calculated, isolated molecules, atoms numbered as in the SMILES, hydrogens last)

bond,length (Å)
C1-O2,1.421
O2-C3,1.366
C3-C4,1.503
C4-C5,1.536
C5-C6,1.530
C5-C7,1.527
C5-C8,1.527
C3=N9,1.265
N9-C10,1.452
C10-C11,1.487
C11:C12,1.355
C12:C13,1.435
C13:C14,1.353
C14:O15,1.363
O15:C11,1.362
C1-H16,1.089
C1-H17,1.089
C1-H18,1.085
C4-H19,1.095
C4-H20,1.095
C6-H21,1.092
C6-H22,1.090
C6-H23,1.091
C7-H24,1.087
C7-H25,1.092
C7-H26,1.091
C8-H27,1.092
C8-H28,1.091
C8-H29,1.087
C10-H30,1.094
C10-H31,1.094
C12-H32,1.074
C13-H33,1.075
C14-H34,1.074

angle,value (degrees)
C1-O2-C3,120.5
O2-C3-C4,117.4
O2-C3-N9,119.1
C4-C3-N9,123.5
C3-C4-C5,118.7
C4-C5-C6,106.3
C4-C5-C7,111.5
C4-C5-C8,111.4
C6-C5-C7,108.5
C6-C5-C8,108.6
C7-C5-C8,110.4
C3-N9-C10,117.1
N9-C10-C11,109.1
C10-C11-C12,133.6